Enthalpies of isomers of C13H10FNO2 (computed, isolated molecules, 298.15 K, from a machine-learned potential, ±0.7 kcal/mol)

isomer: relative enthalpy (kcal/mol)
- O=C(O)N(c1ccccc1)c1ccc(F)cc1: 0.0
- CC(=O)Oc1cccnc1-c1ccc(F)cc1: 9.2
- COC(=O)c1cccnc1-c1ccc(F)cc1: 12.4
- O=C1N[C@@H](c2ccc(F)cc2)[C@H]1c1ccco1: 34.4
- O=[N+]([O-])c1ccc(Cc2cccc(F)c2)cc1: 72.2
- O=[N+]([O-])c1ccc(-c2cccc(CF)c2)cc1: 72.4
- O=[N+]([O-])c1ccc(-c2ccc(CF)cc2)cc1: 72.5
- O=[N+]([O-])[C@@H](c1ccccc1)c1ccc(F)cc1: 74.7